**Conformers of C=C(C)[C@@H](O)CC(C)=O (calculated, isolated molecules, atoms numbered as in the SMILES, hydrogens last, from a machine-learned potential, ±0.4 kJ/mol)**

conformer: shape | ΔE (kJ/mol)
- 1: C1-C2-C4-O5 132°; C2-C4-O5-H16 -175°; C2-C4-C6-C7 178°; C4-C6-C7-C8 -173°; hydrogen bond O5-H···O9 2.08 Å | 0.0
- 2: C1-C2-C4-O5 -4°; C2-C4-O5-H16 78°; C2-C4-C6-C7 -64°; C4-C6-C7-C8 140°; hydrogen bond O5-H···O9 1.97 Å | 4.8
- 3: C1-C2-C4-O5 -135°; C2-C4-O5-H16 74°; C2-C4-C6-C7 -66°; C4-C6-C7-C8 157°; hydrogen bond O5-H···O9 1.98 Å | 5.3
- 4: C1-C2-C4-O5 117°; C2-C4-O5-H16 -60°; C2-C4-C6-C7 175°; C4-C6-C7-C8 107° | 6.8
- 5: C1-C2-C4-O5 126°; C2-C4-O5-H16 83°; C2-C4-C6-C7 -74°; C4-C6-C7-C8 154°; hydrogen bond O5-H···O9 1.93 Å | 9.3